# Conformers (computed, isolated molecules, atoms numbered as in the SMILES, hydrogens last, ±0.1 kcal/mol)

## N[C@@]12CCN[C@@H]1CN[C@@H](OC(F)(F)F)[C@H]2F

{"conformer": "1", "shape": "H17-N1-C2-C3 82°; N8-C9-O10-C11 -95°; C9-O10-C11-F12 55°; N1 on C2 axial; C3 on C2 equatorial; N5 on C6 axial; O10 on C9 axial; F16 on C15 equatorial", "relative_energy_kcal_per_mol": 0.00}
{"conformer": "2", "shape": "H17-N1-C2-C3 175°; N8-C9-O10-C11 -129°; C9-O10-C11-F12 -59°; N1 on C2 equatorial; C3 on C2 axial; N5 on C6 equatorial; O10 on C9 equatorial; F16 on C15 axial", "relative_energy_kcal_per_mol": 2.91}
{"conformer": "3", "shape": "H17-N1-C2-C3 -54°; N8-C9-O10-C11 -101°; C9-O10-C11-F12 -64°; N1 on C2 equatorial; C3 on C2 axial; N5 on C6 equatorial; O10 on C9 equatorial; F16 on C15 axial", "relative_energy_kcal_per_mol": 3.41}
{"conformer": "4", "shape": "H17-N1-C2-C3 59°; N8-C9-O10-C11 -98°; C9-O10-C11-F12 177°; N1 on C2 axial; C3 on C2 equatorial; N5 on C6 axial; O10 on C9 axial; F16 on C15 equatorial; hydrogen bond N1-H···O10 2.25 Å", "relative_energy_kcal_per_mol": 4.07}
{"conformer": "5", "shape": "H17-N1-C2-C3 -172°; N8-C9-O10-C11 -95°; C9-O10-C11-F12 -67°; hydrogen bond N1-H···O10 2.28 Å", "relative_energy_kcal_per_mol": 4.22}

## N[C@@]12CCN[C@@H]1CN[C@H](OC(F)(F)F)[C@@H]2F

{"conformer": "1", "shape": "H17-N1-C2-C3 54°; N8-C9-O10-C11 103°; C9-O10-C11-F12 -55°; N1 on C2 axial; C3 on C2 equatorial; N5 on C6 axial; O10 on C9 equatorial; F16 on C15 axial", "relative_energy_kcal_per_mol": 0.00}
{"conformer": "2", "shape": "H17-N1-C2-C3 64°; N8-C9-O10-C11 100°; C9-O10-C11-F12 -176°; N1 on C2 equatorial; C3 on C2 axial; N5 on C6 equatorial; O10 on C9 axial; F16 on C15 equatorial", "relative_energy_kcal_per_mol": 0.60}
{"conformer": "3", "shape": "H17-N1-C2-C3 -51°; N8-C9-O10-C11 98°; C9-O10-C11-F12 64°; N1 on C2 equatorial; C3 on C2 axial; N5 on C6 equatorial; O10 on C9 axial; F16 on C15 equatorial", "relative_energy_kcal_per_mol": 1.59}
{"conformer": "4", "shape": "H17-N1-C2-C3 -176°; N8-C9-O10-C11 102°; C9-O10-C11-F12 -176°; N1 on C2 axial; C3 on C2 equatorial; N5 on C6 axial; O10 on C9 equatorial; F16 on C15 axial", "relative_energy_kcal_per_mol": 1.63}
{"conformer": "5", "shape": "H17-N1-C2-C3 -67°; N8-C9-O10-C11 94°; C9-O10-C11-F12 -172°", "relative_energy_kcal_per_mol": 2.08}

## COC(=O)c1nccc(-c2cccs2)n1

{"conformer": "1", "shape": "C1-O2-C3-O4 0°; O2-C3-C5-N6 -6°; C8-C9-C10-C11 0°", "relative_energy_kcal_per_mol": 0.00}
{"conformer": "2", "shape": "C1-O2-C3-O4 0°; O2-C3-C5-N6 0°; C8-C9-C10-C11 -180°", "relative_energy_kcal_per_mol": 0.23}
{"conformer": "3", "shape": "C1-O2-C3-O4 0°; O2-C3-C5-N6 180°; C8-C9-C10-C11 180°", "relative_energy_kcal_per_mol": 0.50}
{"conformer": "4", "shape": "C1-O2-C3-O4 175°; O2-C3-C5-N6 -68°; C8-C9-C10-C11 -175°", "relative_energy_kcal_per_mol": 6.35}

## C=C[C@@H](CC#N)OC(=O)Cc1ccc(N)cc1

{"conformer": "1", "shape": "C1-C2-C3-C4 118°; C2-C3-C4-C5 58°; C2-C3-O7-C8 157°; C3-O7-C8-O9 4°; O7-C8-C10-C11 77°", "relative_energy_kcal_per_mol": 0.00}
{"conformer": "2", "shape": "C1-C2-C3-C4 117°; C2-C3-C4-C5 58°; C2-C3-O7-C8 159°; C3-O7-C8-O9 4°; O7-C8-C10-C11 84°", "relative_energy_kcal_per_mol": 0.00}
{"conformer": "3", "shape": "C1-C2-C3-C4 -126°; C2-C3-C4-C5 63°; C2-C3-O7-C8 155°; C3-O7-C8-O9 2°; O7-C8-C10-C11 56°", "relative_energy_kcal_per_mol": 0.14}
{"conformer": "4", "shape": "C1-C2-C3-C4 10°; C2-C3-C4-C5 63°; C2-C3-O7-C8 153°; C3-O7-C8-O9 4°; O7-C8-C10-C11 73°", "relative_energy_kcal_per_mol": 0.78}
{"conformer": "5", "shape": "C1-C2-C3-C4 115°; C2-C3-C4-C5 60°; C2-C3-O7-C8 161°; C3-O7-C8-O9 -1°; O7-C8-C10-C11 170°", "relative_energy_kcal_per_mol": 0.81}

## CCOc1c(C#C[C@@H]2CCC[C@@H](O)C2)c(F)cc2cccnc12

{"conformer": "1", "shape": "C1-C2-O3-C4 179°; C2-O3-C4-C5 -104°; C11-C12-O13-H37 -60°; C7 on C8 axial; O13 on C12 equatorial", "relative_energy_kcal_per_mol": 0.00}
{"conformer": "2", "shape": "C1-C2-O3-C4 -177°; C2-O3-C4-C5 104°; C11-C12-O13-H37 -180°; C7 on C8 equatorial; O13 on C12 axial", "relative_energy_kcal_per_mol": 0.67}
{"conformer": "3", "shape": "C1-C2-O3-C4 178°; C2-O3-C4-C5 -104°; C11-C12-O13-H37 -58°; C7 on C8 equatorial; O13 on C12 axial", "relative_energy_kcal_per_mol": 0.74}
{"conformer": "4", "shape": "C1-C2-O3-C4 178°; C2-O3-C4-C5 -108°; C11-C12-O13-H37 -58°; C7 on C8 equatorial; O13 on C12 axial", "relative_energy_kcal_per_mol": 0.88}
{"conformer": "5", "shape": "C1-C2-O3-C4 -177°; C2-O3-C4-C5 107°; C11-C12-O13-H37 56°; C7 on C8 equatorial; O13 on C12 axial", "relative_energy_kcal_per_mol": 2.14}

## O=C(O)C[C@@H](CO)CC(F)(F)F

{"conformer": "1", "shape": "O1-C2-O3-H13 1°; O1-C2-C4-C5 10°; C2-C4-C5-C6 69°; C4-C5-C6-O7 64°; C5-C6-O7-H19 -173°", "relative_energy_kcal_per_mol": 0.00}
{"conformer": "2", "shape": "O1-C2-O3-H13 0°; O1-C2-C4-C5 -6°; C2-C4-C5-C6 166°; C4-C5-C6-O7 61°; C5-C6-O7-H19 169°", "relative_energy_kcal_per_mol": 0.12}
{"conformer": "3", "shape": "O1-C2-O3-H13 -1°; O1-C2-C4-C5 14°; C2-C4-C5-C6 79°; C4-C5-C6-O7 -44°; C5-C6-O7-H19 -56°; hydrogen bond O7-H···O1 2.29 Å", "relative_energy_kcal_per_mol": 0.53}
{"conformer": "4", "shape": "O1-C2-O3-H13 0°; O1-C2-C4-C5 -10°; C2-C4-C5-C6 -60°; C4-C5-C6-O7 -48°; C5-C6-O7-H19 -176°", "relative_energy_kcal_per_mol": 0.75}
{"conformer": "5", "shape": "O1-C2-O3-H13 -1°; O1-C2-C4-C5 15°; C2-C4-C5-C6 81°; C4-C5-C6-O7 -53°; C5-C6-O7-H19 -47°; hydrogen bond O7-H···O1 2.28 Å", "relative_energy_kcal_per_mol": 1.17}